# Enthalpies of isomers of C11H16N2O4S, calculated (gas phase, 298.15 K, ±1.2 kJ/mol)

isomer,relative enthalpy (kJ/mol)
COC(=O)[C@@]1(C)Cc2nscc2[C@H]([C@H](O)OC)N1,0.0
COC(=O)[C@@]1(C)Cc2nscc2[C@@H]([C@@H](O)OC)N1,5.6
COC(=O)[C@@]1(C)Cc2nscc2[C@H]([C@@H](O)OC)N1,10.9
COC(=O)[C@@]1(C)Cc2nscc2[C@@H]([C@H](O)OC)N1,12.8